**Reaction enthalpies from bond strengths (calculated, gas phase, 298.15 K, bond dissociation enthalpies in kJ/mol, from a machine-learned potential, ±2 kJ/mol)**

C1CC2CCOC2C1 + methane (C) → CC12CCCC1CCO2 + hydrogen ([H][H])
Broken: C-H in C1CC2CCOC2C1 402.7, C-H in methane (C) 438.0
Formed: C-C in CC12CCCC1CCO2 371.4, H-H in hydrogen ([H][H]) 435.4
ΔH = 840.7 - 806.8 = 33.9 kJ/mol